# Conformers, calculated (gas phase, atoms numbered as in the SMILES, hydrogens last, ±0.4 kJ/mol)

## CC(C)(C)c1ccnc(C(=O)[C@H]2CC[C@H](C(F)(F)F)CS2)n1

conformer: shape | relative energy (kJ/mol)
1: C1-C2-C5-C6 124°; N8-C9-C10-O11 152°; C9-C10-C12-C13 166°; C14-C15-C16-F17 178°; C10 on C12 equatorial; C16 on C15 equatorial | 0.00
2: C1-C2-C5-C6 -117°; N8-C9-C10-O11 -20°; C9-C10-C12-C13 167°; C14-C15-C16-F17 58°; C10 on C12 equatorial; C16 on C15 equatorial | 0.55
3: C1-C2-C5-C6 0°; N8-C9-C10-O11 -158°; C9-C10-C12-C13 69°; C14-C15-C16-F17 -61°; C10 on C12 equatorial; C16 on C15 equatorial | 1.84
4: C1-C2-C5-C6 179°; N8-C9-C10-O11 150°; C9-C10-C12-C13 168°; C14-C15-C16-F17 58°; C10 on C12 equatorial; C16 on C15 equatorial | 3.79
5: C1-C2-C5-C6 -177°; N8-C9-C10-O11 -24°; C9-C10-C12-C13 168°; C14-C15-C16-F17 58°; C10 on C12 equatorial; C16 on C15 equatorial | 3.83

## CC(C)(C)c1ccnc(C(=O)Oc2cccc3cccnc23)c1

1: C1-C2-C5-C6 0°; N8-C9-C10-O11 173°; C9-C10-O12-C13 -171°; C10-O12-C13-C14 -114° | 0.00
2: C1-C2-C5-C6 -120°; N8-C9-C10-O11 179°; C9-C10-O12-C13 -173°; C10-O12-C13-C14 -112° | 0.15
3: C1-C2-C5-C6 -60°; N8-C9-C10-O11 -179°; C9-C10-O12-C13 171°; C10-O12-C13-C14 114° | 0.48
4: C1-C2-C5-C6 3°; N8-C9-C10-O11 25°; C9-C10-O12-C13 -165°; C10-O12-C13-C14 -113° | 3.64
5: C1-C2-C5-C6 -62°; N8-C9-C10-O11 23°; C9-C10-O12-C13 -166°; C10-O12-C13-C14 -111° | 4.26

## CC(C)(C)c1ccnc([C@](O)(F)N2CCCCC2)c1Cl

1: C1-C2-C5-C6 -120°; N8-C9-C10-O11 -2°; C9-C10-O11-H32 -7°; C9-C10-N13-C14 174°; C10 on N13 equatorial; hydrogen bond O11-H···N8 1.89 Å | 0.00
2: C1-C2-C5-C6 -1°; N8-C9-C10-O11 -2°; C9-C10-O11-H32 -9°; C9-C10-N13-C14 163°; C10 on N13 axial; hydrogen bond O11-H···N8 1.89 Å | 12.54
3: C1-C2-C5-C6 -117°; N8-C9-C10-O11 -35°; C9-C10-O11-H32 34°; C9-C10-N13-C14 57°; C10 on N13 axial; hydrogen bond O11-H···N8 1.95 Å | 19.52

## CC(C)(C)c1ccnc(NC[C@]2(Cl)C[C@@H]3CS[C@H]3C2)n1

1: C1-C2-C5-C6 -177°; N8-C9-N10-C11 179°; C9-N10-C11-C12 -100°; N10-C11-C12-Cl13 -60° | 0.00
2: C1-C2-C5-C6 3°; N8-C9-N10-C11 175°; C9-N10-C11-C12 105°; N10-C11-C12-Cl13 -177° | 0.49
3: C1-C2-C5-C6 -119°; N8-C9-N10-C11 5°; C9-N10-C11-C12 -105°; N10-C11-C12-Cl13 -174° | 2.26
4: C1-C2-C5-C6 -65°; N8-C9-N10-C11 -3°; C9-N10-C11-C12 -102°; N10-C11-C12-Cl13 -59° | 2.46
5: C1-C2-C5-C6 -117°; N8-C9-N10-C11 -14°; C9-N10-C11-C12 157°; N10-C11-C12-Cl13 64° | 3.09

## CC(C)(C)c1ccnc(NC[C@]2(Cl)C[C@@H]3CS[C@@H]3C2)n1

1: C1-C2-C5-C6 1°; N8-C9-N10-C11 -16°; C9-N10-C11-C12 -91°; N10-C11-C12-Cl13 -63° | 0.00
2: C1-C2-C5-C6 -4°; N8-C9-N10-C11 -178°; C9-N10-C11-C12 -97°; N10-C11-C12-Cl13 178° | 0.69
3: C1-C2-C5-C6 -3°; N8-C9-N10-C11 170°; C9-N10-C11-C12 104°; N10-C11-C12-Cl13 178° | 0.97
4: C1-C2-C5-C6 -71°; N8-C9-N10-C11 169°; C9-N10-C11-C12 -89°; N10-C11-C12-Cl13 -64° | 1.20
5: C1-C2-C5-C6 166°; N8-C9-N10-C11 -173°; C9-N10-C11-C12 -98°; N10-C11-C12-Cl13 178° | 4.46

## CC(C)(C)c1ccnc2n[nH]nc12

1: C1-C2-C5-C6 0° | 0.00
2: C1-C2-C5-C6 -180° | 11.84